Conformers of NC[C@H]1CCO[C@@H]2CCCOC[C@]2(COc2ccccc2)C1, computed (isolated molecules, atoms numbered as in the SMILES, hydrogens last, machine-learned potential, ±0.004 eV):

conformer: shape, ΔE (eV)
- 1: H23-N1-C2-C3 -74°; N1-C2-C3-C4 167°; C12-C13-C14-O15 -172°; C13-C14-O15-C16 -179°; C14-O15-C16-C17 178°, 0.000
- 2: H23-N1-C2-C3 -63°; N1-C2-C3-C4 65°; C12-C13-C14-O15 -69°; C13-C14-O15-C16 179°; C14-O15-C16-C17 2°, 0.005
- 3: H23-N1-C2-C3 -167°; N1-C2-C3-C4 -65°; C12-C13-C14-O15 -171°; C13-C14-O15-C16 -177°; C14-O15-C16-C17 178°, 0.051
- 4: H23-N1-C2-C3 -171°; N1-C2-C3-C4 62°; C12-C13-C14-O15 -64°; C13-C14-O15-C16 -179°; C14-O15-C16-C17 1°, 0.106